## Bond strengths (computed, gas phase, 298.15 K, ±2 kJ/mol)

### c1n[nH]c2c1CCN2

bond	radicals formed	bond dissociation enthalpy (kJ/mol)
C-H	[c]1n[nH]c2c1CCN2 + [H]	486.5
C-H	[CH]1Cc2cn[nH]c2N1 + [H]	385.8
C-H	[CH]1CNc2[nH]ncc21 + [H]	367.1
N-H	C1=N[N]C2=C1CCN2 + [H]	366.4
N-H	c1n[nH]c2c1CC[N]2 + [H]	321.8

### CC(=O)C1CCC(C)C1

bond	radicals formed	bond dissociation enthalpy (kJ/mol)
C-H	[CH2]C1CCC(C(C)=O)C1 + [H]	424.8
C-H	CC(=O)C1C[CH]C(C)C1 + [H]	408.8
C-H	CC(=O)C1[CH]C(C)CC1 + [H]	407.7
C-H	[CH2]C(=O)C1CCC(C)C1 + [H]	403.5
C-H	CC(=O)C1[CH]CC(C)C1 + [H]	402.7
C-H	C[C]1CCC(C(C)=O)C1 + [H]	398.6
C-C	CC(=O)C1C[CH]CC1 + [CH3]	364.7
C-H	CC(=O)[C]1CCC(C)C1 + [H]	362.2
C-C	[CH3] + CC1CCC([C]=O)C1	352.8
C-C	C[C]=O + CC1C[CH]CC1	336.7

### NC1C=C1c1cccs1

bond	radicals formed	bond dissociation enthalpy (kJ/mol)
C-H	NC1C=C1c1cc[c]s1 + [H]	490.4
C-C	NC1[C]=C1 + [c]1cccs1	487.4
C-H	NC1C=C1c1[c]ccs1 + [H]	486.7
C-H	NC1C=C1c1c[c]cs1 + [H]	483.8
C-H	NC1[C]=C1c1cccs1 + [H]	434.9
C-H	N[C]1C=C1c1cccs1 + [H]	402.9
N-H	[NH]C1C=C1c1cccs1 + [H]	398.9
C-N	[NH2] + [CH]1C=C1c1cccs1	366.3

### CCCC(C)NC(C)=O

bond	radicals formed	bond dissociation enthalpy (kJ/mol)
N-H	CCCC(C)[N]C(C)=O + [H]	447.2
C-H	[CH2]C(CCC)NC(C)=O + [H]	426.3
C-H	[CH2]CCC(C)NC(C)=O + [H]	424.6
C-H	CC[CH]C(C)NC(C)=O + [H]	416.3
C-H	[CH2]C(=O)NC(C)CCC + [H]	413.1
C-H	C[CH]CC(C)NC(C)=O + [H]	411.2
C-N	CCCC(C)[NH] + C[C]=O	406.5
C-N	C[CH]CCC + CC([NH])=O	400.5
C-H	CCC[C](C)NC(C)=O + [H]	394.9
C-C	[CH3] + [CH2]CC(C)NC(C)=O	373.2
C-C	[CH2]C + [CH2]C(C)NC(C)=O	372.4
C-C	CCCC(C)N[C]=O + [CH3]	367.2
C-C	CCC[CH]NC(C)=O + [CH3]	351.6
C-C	[CH2]CC + C[CH]NC(C)=O	348.0

### SC1C=C(CCl)C1

bond	radicals formed	bond dissociation enthalpy (kJ/mol)
C-H	SC1[C]=C(CCl)C1 + [H]	473.0
C-C	SC1C=[C]C1 + [CH2]Cl	428.1
C-H	SC1[CH]C(CCl)=C1 + [H]	386.6
S-H	[S]C1C=C(CCl)C1 + [H]	366.0
C-H	S[C]1C=C(CCl)C1 + [H]	362.9
C-H	SC1C=C([CH]Cl)C1 + [H]	353.5
C-Cl	[CH2]C1=CC(S)C1 + [Cl]	287.4
C-S	[SH] + ClCC1=C[CH]C1	277.1

### NC(=O)c1cscc1N

bond	radicals formed	bond dissociation enthalpy (kJ/mol)
C-H	NC(=O)c1cs[c]c1N + [H]	497.7
C-H	NC(=O)c1[c]scc1N + [H]	487.6
N-H	[NH]C(=O)c1cscc1N + [H]	462.7
C-C	N[C]=O + Nc1[c]csc1	448.0
C-N	NC(=O)c1[c]csc1 + [NH2]	446.1
C-N	[NH2] + Nc1cscc1[C]=O	412.3
N-H	[NH]c1cscc1C(N)=O + [H]	363.8